Distorted molecules, calculated positions (Å) and forces (eV/Å, ±0.009). Atoms in the order of the SMILES, hydrogens last

CSN(Cc1ccccc1)C(=O)O:

Energy above the relaxed shape: 11.88 eV

{"atoms": ["C", "S", "N", "C", "C", "C", "C", "C", "C", "C", "C", "O", "O", "H", "H", "H", "H", "H", "H", "H", "H", "H", "H", "H"],
 "positions": [[1.02, 1.93, 0.65], [2.21, 0.91, 1.1], [1.99, -0.09, 0.07], [0.92, -1.58, 0.41], [-0.39, -1.02, 0.17], [-1.2, -0.64, 1.42], [-2.43, -0.35, 1.23], [-3.12, -0.23, 0.03], [-2.3, -0.36, -1.15], [-0.97, -0.96, -0.88], [2.25, -0.03, -1.32], [2.12, -0.87, -2.02], [2.91, 1.11, -1.42], [0.9, 2.98, 1.63], [0.93, 2.48, -0.17], [-0.14, 1.79, 0.94], [1.41, -2.0, -0.31], [1.26, -1.75, 1.14], [-0.64, -1.01, 2.34], [-3.12, -0.28, 2.35], [-3.98, 0.21, -0.01], [-2.91, -0.16, -2.0], [-0.32, -0.96, -1.98], [3.54, 0.95, -2.23]],
 "forces": [[-7.0, 5.14, 7.47], [3.29, 4.62, 7.1], [-2.85, -10.0, -5.86], [-7.18, 9.75, -16.26], [3.12, -1.05, 13.57], [6.74, -3.56, -1.05], [-6.51, 0.82, 5.42], [7.32, -1.27, -2.37], [-1.68, -1.09, 4.43], [-4.76, 2.92, -16.73], [2.05, 6.31, 9.74], [-1.57, -7.58, -7.85], [2.87, 0.94, -4.41], [1.05, -2.52, -2.56], [0.79, 2.02, -4.05], [2.39, -1.05, -0.7], [1.67, -3.34, -4.26], [7.32, -4.25, 19.03], [-1.33, 1.23, -0.86], [1.87, 0.07, -3.47], [-5.23, 2.05, -0.28], [1.08, -0.26, -1.09], [-1.68, -0.82, 3.1], [-1.77, 0.91, 1.91]]}

CS(=O)(=O)/C=C/CBr:

Energy above the relaxed shape: 0.34 eV

{"atoms": ["C", "S", "O", "O", "C", "C", "C", "Br", "H", "H", "H", "H", "H", "H", "H"],
 "positions": [[1.28, -1.99, -0.36], [1.24, -0.69, 0.77], [1.23, -1.27, 2.07], [2.22, 0.28, 0.46], [-0.33, 0.06, 0.57], [-0.5, 1.23, -0.03], [-1.84, 1.87, -0.17], [-2.17, 2.11, -2.18], [0.52, -2.72, -0.3], [2.27, -2.48, -0.26], [1.31, -1.57, -1.42], [-1.18, -0.53, 0.82], [0.39, 1.76, -0.32], [-1.85, 2.83, 0.23], [-2.69, 1.29, 0.15]],
 "forces": [[1.73, 0.39, -3.05], [-0.58, 0.55, 1.47], [-0.02, -0.32, 0.36], [0.55, 0.29, -0.62], [-0.29, -0.22, -0.88], [0.03, -0.13, 0.52], [0.57, -1.08, -1.98], [0.16, -0.05, 1.12], [-0.97, -0.53, 0.5], [-0.33, 0.18, 0.38], [-0.26, -0.31, 1.28], [-0.37, -0.5, 0.46], [0.01, 0.43, -0.27], [-0.17, 1.59, 0.48], [-0.06, -0.3, 0.22]]}